Conformers, calculated (gas phase, atoms numbered as in the SMILES, hydrogens last, from a machine-learned potential, ±0.4 kJ/mol)

**Cc1ccc(/N=C/C=C\C(C)(C)C)cc1**

| conformer | shape | energy above the lowest (kJ/mol) |
| --- | --- | --- |
| 1 | C4-C5-N6-C7 141°; N6-C7-C8-C9 180°; C8-C9-C10-C11 63° | 0.00 |
| 2 | C4-C5-N6-C7 42°; N6-C7-C8-C9 -178°; C8-C9-C10-C11 178° | 0.05 |
| 3 | C4-C5-N6-C7 -42°; N6-C7-C8-C9 -179°; C8-C9-C10-C11 0° | 0.97 |
| 4 | C4-C5-N6-C7 -144°; N6-C7-C8-C9 177°; C8-C9-C10-C11 -1° | 1.19 |
| 5 | C4-C5-N6-C7 43°; N6-C7-C8-C9 21°; C8-C9-C10-C11 -73° | 11.22 |

**Cc1ccc(/N=C\C=C/C(C)(C)C)cc1**

| conformer | shape | energy above the lowest (kJ/mol) |
| --- | --- | --- |
| 1 | C4-C5-N6-C7 -61°; N6-C7-C8-C9 172°; C8-C9-C10-C11 -55° | 0.00 |
| 2 | C4-C5-N6-C7 -99°; N6-C7-C8-C9 -179°; C8-C9-C10-C11 -63° | 0.85 |
| 3 | C4-C5-N6-C7 -121°; N6-C7-C8-C9 -169°; C8-C9-C10-C11 -127° | 1.34 |
| 4 | C4-C5-N6-C7 -125°; N6-C7-C8-C9 -170°; C8-C9-C10-C11 -122° | 1.40 |

**Cc1ccc(/N=C/C=C/C2CC2)cc1**

| conformer | shape | energy above the lowest (kJ/mol) |
| --- | --- | --- |
| 1 | C4-C5-N6-C7 139°; N6-C7-C8-C9 179°; C8-C9-C10-C11 145° | 0.00 |
| 2 | C4-C5-N6-C7 44°; N6-C7-C8-C9 9°; C8-C9-C10-C11 147° | 10.29 |
| 3 | C4-C5-N6-C7 92°; N6-C7-C8-C9 180°; C8-C9-C10-C11 32° | 12.74 |
| 4 | C4-C5-N6-C7 92°; N6-C7-C8-C9 2°; C8-C9-C10-C11 -33° | 24.71 |

**Cc1ccc(/N=C\C=C/C2CC2)cc1**

| conformer | shape | energy above the lowest (kJ/mol) |
| --- | --- | --- |
| 1 | C4-C5-N6-C7 69°; N6-C7-C8-C9 -177°; C8-C9-C10-C11 -144° | 0.00 |
| 2 | C4-C5-N6-C7 114°; N6-C7-C8-C9 178°; C8-C9-C10-C11 145° | 0.08 |
| 3 | C4-C5-N6-C7 -90°; N6-C7-C8-C9 180°; C8-C9-C10-C11 54° | 10.65 |